**Calculated acidities of CC(=O)OCNC(=O)C(N)C1CC1 (gas phase, 298.15 K, from a machine-learned potential, ±0.02 eV)**

ion formed	atom	deprotonation enthalpy (eV)
CC(=O)OC[N-]C(=O)C(N)C1CC1	N	15.208
[CH2-]C(=O)OCNC(=O)C(N)C1CC1	C	15.668
CC(=O)OCNC(=O)[C-](N)C1CC1	C	16.001